Bonds broken and formed (computed, isolated molecules, 298.15 K, bond dissociation enthalpies in kJ/mol, from a machine-learned potential, ±1.8 kJ/mol):

O=CC1CCN1 + S → O=CS + C1CNC1
Broken: C-C in O=CC1CCN1 338.2, S-H in S 380.5
Formed: C-S in O=CS 309.2, C-H in C1CNC1 397.2
ΔH = 718.7 - 706.4 = 12.3 kJ/mol

OC1CCN1 + N → NO + C1CNC1
Broken: O-C in OC1CCN1 417.0, N-H in N 448.6
Formed: O-N in NO 265.9, C-H in C1CNC1 397.2
ΔH = 865.6 - 663.1 = 202.5 kJ/mol